Effects of one substituent (computed, gas phase, 298.15 K, from a machine-learned potential, ±2 kJ/mol)

Addition of hydrogen cyanide to the carbonyl group with C#N:

| substituent | molecule | product | reaction enthalpy (kJ/mol) |
| --- | --- | --- | --- |
| H | CC(=O)OCC(=O)CO | CC(=O)OCC(O)(C#N)CO | -58.6 |
| methoxycarbonyl | COC(=O)C(O)C(=O)COC(C)=O | COC(=O)C(O)C(O)(C#N)COC(C)=O | -45.2 |
| ethyl | CCC(O)C(=O)COC(C)=O | CCC(O)C(O)(C#N)COC(C)=O | -41.9 |
| hydroxymethyl | CC(=O)OCC(=O)C(O)CO | CC(=O)OCC(O)(C#N)C(O)CO | -49.6 |
| hydroxy | CC(=O)OCC(=O)C(O)O | CC(=O)OCC(O)(C#N)C(O)O | -61.8 |
| carbamoyl | CC(=O)OCC(=O)C(O)C(N)=O | CC(=O)OCC(O)(C#N)C(O)C(N)=O | -54.2 |

Bond dissociation enthalpy:

| substituent | molecule | product | bond dissociation enthalpy (kJ/mol) |
| --- | --- | --- | --- |
| hydroxymethyl | COP(=O)(OC)OCCCCO | COP(=O)(OC)O[CH]CCCO + [H] | 409.2 |
| acetyl | COP(=O)(OC)OCCCC(C)=O | COP(=O)(OC)O[CH]CCC(C)=O + [H] | 414.5 |
| carboxy | COP(=O)(OC)OCCCC(=O)O | COP(=O)(OC)O[CH]CCC(=O)O + [H] | 414.4 |
| H | CCCOP(=O)(OC)OC | CC[CH]OP(=O)(OC)OC + [H] | 411.6 |
| mercapto | COP(=O)(OC)OCCCS | COP(=O)(OC)O[CH]CCS + [H] | 411.8 |
| acetoxy | COP(=O)(OC)OCCCOC(C)=O | COP(=O)(OC)O[CH]CCOC(C)=O + [H] | 413.6 |
| methoxy | COCCCOP(=O)(OC)OC | COCC[CH]OP(=O)(OC)OC + [H] | 410.7 |
| hydroxy | COP(=O)(OC)OCCCO | COP(=O)(OC)O[CH]CCO + [H] | 415.3 |

| substituent | molecule | product | bond dissociation enthalpy (kJ/mol) |
| --- | --- | --- | --- |
| fluoro | CC(=O)Oc1cc2cccc(F)c2[nH]1 | CC(=O)Oc1cc2cc[c]c(F)c2[nH]1 + [H] | 483.3 |
| ethynyl | C#Cc1cccc2cc(OC(C)=O)[nH]c12 | C#Cc1[c]ccc2cc(OC(C)=O)[nH]c12 + [H] | 478.6 |
| chloro | CC(=O)Oc1cc2cccc(Cl)c2[nH]1 | CC(=O)Oc1cc2cc[c]c(Cl)c2[nH]1 + [H] | 480.4 |
| vinyl | C=Cc1cccc2cc(OC(C)=O)[nH]c12 | C=Cc1[c]ccc2cc(OC(C)=O)[nH]c12 + [H] | 474.0 |
| mercapto | CC(=O)Oc1cc2cccc(S)c2[nH]1 | CC(=O)Oc1cc2cc[c]c(S)c2[nH]1 + [H] | 477.1 |
| hydroxy | CC(=O)Oc1cc2cccc(O)c2[nH]1 | CC(=O)Oc1cc2cc[c]c(O)c2[nH]1 + [H] | 476.6 |
| trifluoromethyl | CC(=O)Oc1cc2cccc(C(F)(F)F)c2[nH]1 | CC(=O)Oc1cc2cc[c]c(C(F)(F)F)c2[nH]1 + [H] | 476.6 |
| acetyl | CC(=O)Oc1cc2cccc(C(C)=O)c2[nH]1 | CC(=O)Oc1cc2cc[c]c(C(C)=O)c2[nH]1 + [H] | 470.6 |
| hydroxymethyl | CC(=O)Oc1cc2cccc(CO)c2[nH]1 | CC(=O)Oc1cc2cc[c]c(CO)c2[nH]1 + [H] | 473.6 |
| formyl | CC(=O)Oc1cc2cccc(C=O)c2[nH]1 | CC(=O)Oc1cc2cc[c]c(C=O)c2[nH]1 + [H] | 476.3 |
| dimethylamino | CC(=O)Oc1cc2cccc(N(C)C)c2[nH]1 | CC(=O)Oc1cc2cc[c]c(N(C)C)c2[nH]1 + [H] | 472.2 |
| carbamoyl | CC(=O)Oc1cc2cccc(C(N)=O)c2[nH]1 | CC(=O)Oc1cc2cc[c]c(C(N)=O)c2[nH]1 + [H] | 465.7 |
| isopropyl | CC(=O)Oc1cc2cccc(C(C)C)c2[nH]1 | CC(=O)Oc1cc2cc[c]c(C(C)C)c2[nH]1 + [H] | 470.8 |
| cyclopropyl | CC(=O)Oc1cc2cccc(C3CC3)c2[nH]1 | CC(=O)Oc1cc2cc[c]c(C3CC3)c2[nH]1 + [H] | 474.4 |
| carboxy | CC(=O)Oc1cc2cccc(C(=O)O)c2[nH]1 | CC(=O)Oc1cc2cc[c]c(C(=O)O)c2[nH]1 + [H] | 478.2 |
| methylthio | CSc1cccc2cc(OC(C)=O)[nH]c12 | CSc1[c]ccc2cc(OC(C)=O)[nH]c12 + [H] | 476.6 |
| amino | CC(=O)Oc1cc2cccc(N)c2[nH]1 | CC(=O)Oc1cc2cc[c]c(N)c2[nH]1 + [H] | 475.5 |
| bromo | CC(=O)Oc1cc2cccc(Br)c2[nH]1 | CC(=O)Oc1cc2cc[c]c(Br)c2[nH]1 + [H] | 478.6 |
| methylsulfonyl | CC(=O)Oc1cc2cccc(S(C)(=O)=O)c2[nH]1 | CC(=O)Oc1cc2cc[c]c(S(C)(=O)=O)c2[nH]1 + [H] | 480.1 |
| acetoxy | CC(=O)Oc1cc2cccc(OC(C)=O)c2[nH]1 | CC(=O)Oc1cc2cc[c]c(OC(C)=O)c2[nH]1 + [H] | 480.9 |
| ethyl | CCc1cccc2cc(OC(C)=O)[nH]c12 | CCc1[c]ccc2cc(OC(C)=O)[nH]c12 + [H] | 472.8 |
| H | CC(=O)Oc1cc2ccccc2[nH]1 | CC(=O)Oc1cc2cc[c]cc2[nH]1 + [H] | 473.1 |
| methoxycarbonyl | COC(=O)c1cccc2cc(OC(C)=O)[nH]c12 | COC(=O)c1[c]ccc2cc(OC(C)=O)[nH]c12 + [H] | 477.6 |
| methyl | CC(=O)Oc1cc2cccc(C)c2[nH]1 | CC(=O)Oc1cc2cc[c]c(C)c2[nH]1 + [H] | 473.3 |
| methoxy | COc1cccc2cc(OC(C)=O)[nH]c12 | COc1[c]ccc2cc(OC(C)=O)[nH]c12 + [H] | 474.3 |
| cyano | CC(=O)Oc1cc2cccc(C#N)c2[nH]1 | CC(=O)Oc1cc2cc[c]c(C#N)c2[nH]1 + [H] | 480.6 |
| acetamido | CC(=O)Nc1cccc2cc(OC(C)=O)[nH]c12 | CC(=O)Nc1[c]ccc2cc(OC(C)=O)[nH]c12 + [H] | 474.7 |
| aminomethyl | CC(=O)Oc1cc2cccc(CN)c2[nH]1 | CC(=O)Oc1cc2cc[c]c(CN)c2[nH]1 + [H] | 472.9 |
| nitro | CC(=O)Oc1cc2cccc([N+](=O)[O-])c2[nH]1 | CC(=O)Oc1cc2cc[c]c([N+](=O)[O-])c2[nH]1 + [H] | 484.7 |
| tert-butyl | CC(=O)Oc1cc2cccc(C(C)(C)C)c2[nH]1 | CC(=O)Oc1cc2cc[c]c(C(C)(C)C)c2[nH]1 + [H] | 466.0 |